**Deprotonation enthalpy by substituent (computed, isolated molecules, 298.15 K, from a machine-learned potential, ±0.02 eV)**

substituent: molecule | product | deprotonation enthalpy (eV)
4-pyridyl: N#Cc1ccc(C(O)Cc2ccncc2)cc1 | N#Cc1ccc(C([O-])Cc2ccncc2)cc1 | 15.147
chloromethyl: N#Cc1ccc(C(O)CCCl)cc1 | N#Cc1ccc(C([O-])CCCl)cc1 | 15.206
4-fluorophenyl: N#Cc1ccc(C(O)Cc2ccc(F)cc2)cc1 | N#Cc1ccc(C([O-])Cc2ccc(F)cc2)cc1 | 15.233
methoxymethyl: COCCC(O)c1ccc(C#N)cc1 | COCCC([O-])c1ccc(C#N)cc1 | 15.504
aminomethyl: N#Cc1ccc(C(O)CCN)cc1 | N#Cc1ccc(C([O-])CCN)cc1 | 15.518
H: CC(O)c1ccc(C#N)cc1 | CC([O-])c1ccc(C#N)cc1 | 15.547